Weakest bonds of unstable molecules (calculated, gas phase, 298.15 K, ±2 kJ/mol)

molecule,weakest bond,bond dissociation enthalpy (kJ/mol)
OOCC(O)CC1CC1,O-O,184